# Effects of one substituent (computed, isolated molecules, 298.15 K, machine-learned potential, ±0.5 kcal/mol)

## Bond dissociation enthalpy

substituent,molecule,product,bond dissociation enthalpy (kcal/mol)
4-fluorophenyl,N#CCNC(=O)Nc1ccc(F)cc1,N#CCN[C]=O + [NH]c1ccc(F)cc1,81.8
oxiranyl,N#CCNC(=O)NC1CO1,N#CCN[C]=O + [NH]C1CO1,92.9
ethyl,CCNC(=O)NCC#N,CC[NH] + N#CCN[C]=O,95.8
methyl,CNC(=O)NCC#N,C[NH] + N#CCN[C]=O,95.8
isopropyl,CC(C)NC(=O)NCC#N,CC(C)[NH] + N#CCN[C]=O,96.9
aminomethyl,N#CCNC(=O)NCN,N#CCN[C]=O + [NH]CN,97.0
silyl,N#CCNC(=O)N[SiH3],N#CCN[C]=O + [NH][SiH3],104.9
acetyl,CC(=O)NC(=O)NCC#N,CC([NH])=O + N#CCN[C]=O,105.7

substituent,molecule,product,bond dissociation enthalpy (kcal/mol)
methyl,CCCCCCSC,[CH2]CCC + [CH2]CSC,87.8
mercapto,CSCCCCCS,[CH2]CSC + [CH2]CCS,87.9
dimethylamino,CSCCCCCN(C)C,[CH2]CSC + [CH2]CCN(C)C,88.1
acetoxy,CSCCCCCOC(C)=O,[CH2]CSC + [CH2]CCOC(C)=O,88.3
acetyl,CSCCCCCC(C)=O,[CH2]CSC + [CH2]CCC(C)=O,88.3
acetamido,CSCCCCCNC(C)=O,[CH2]CSC + [CH2]CCNC(C)=O,88.3
trifluoromethyl,CSCCCCCC(F)(F)F,[CH2]CSC + [CH2]CCC(F)(F)F,88.4
cyano,CSCCCCCC#N,[CH2]CSC + [CH2]CCC#N,88.5

## Deprotonation enthalpy

substituent,molecule,product,deprotonation enthalpy (kcal/mol)
nitro,N#CCOC(=O)C(O)[N+](=O)[O-],N#CCOC(=O)[C-](O)[N+](=O)[O-],327.0
acetyl,CC(=O)C(O)C(=O)OCC#N,CC(=O)[C-](O)C(=O)OCC#N,331.3
trifluoromethyl,N#CCOC(=O)C(O)C(F)(F)F,N#CCOC(=O)[C-](O)C(F)(F)F,342.9
benzyl,N#CCOC(=O)C(O)Cc1ccccc1,N#CCOC(=O)[C-](O)Cc1ccccc1,355.2
bromo,N#CCOC(=O)C(O)Br,N#CCOC(=O)[C-](O)Br,356.6
H,N#CCOC(=O)CO,N#CCOC(=O)[CH-]O,356.7
amino,N#CCOC(=O)C(N)O,N#CCOC(=O)[C-](N)O,360.5
methoxy,COC(O)C(=O)OCC#N,CO[C-](O)C(=O)OCC#N,362.4